Tautomers (calculated, isolated molecules, 298.15 K, ±0.3 to 0.7 kcal/mol)

tautomer A                  tautomer B                  ΔH (A to B) (kcal/mol)  ΔG (A to B) (kcal/mol)  B at equilibrium (%)
C=CC(C=O)B(O)O              C=CC(=CO)B(O)O              0.9                     1.7                     5
O=C(CC(F)(F)F)Nc1cccc(F)c1  OC(=CC(F)(F)F)Nc1cccc(F)c1  20.4                    20.3                    <1
O=C(CC(F)(F)F)Nc1cccc(F)c1  OC(CC(F)(F)F)=Nc1cccc(F)c1  11.3                    11.3                    <1
NCCC(N)=O                   N=C(O)CCN                   11.3                    11.9                    <1
NCCC(N)=O                   NCC=C(N)O                   20.1                    20.6                    <1
O=C1OCC1OC(F)(F)F           OC1=C(OC(F)(F)F)CO1         33.1                    32.7                    <1